**Bond lengths and angles (computed, isolated molecules, atoms numbered as in the SMILES, hydrogens last)**

**CC(C)(C)[C@H]1CC[C@H]2[C@H](C1)C[C@H](C(=O)COCN)[C@]2(O)S**

| bond | length (Å) |
| --- | --- |
| C1-C2 | 1.531 |
| C2-C3 | 1.531 |
| C2-C4 | 1.529 |
| C2-C5 | 1.551 |
| C5-C6 | 1.536 |
| C6-C7 | 1.533 |
| C7-C8 | 1.513 |
| C8-C9 | 1.523 |
| C9-C10 | 1.518 |
| C9-C11 | 1.533 |
| C11-C12 | 1.549 |
| C12-C13 | 1.519 |
| C13=O14 | 1.211 |
| C13-C15 | 1.520 |
| C15-O16 | 1.406 |
| O16-C17 | 1.426 |
| C17-N18 | 1.429 |
| C12-C19 | 1.566 |
| C19-O20 | 1.413 |
| C19-S21 | 1.827 |
| C10-C5 | 1.536 |
| C19-C8 | 1.524 |

| angle | value (degrees) |
| --- | --- |
| C1-C2-C3 | 107.5 |
| C1-C2-C4 | 108.7 |
| C1-C2-C5 | 110.0 |
| C3-C2-C4 | 108.7 |
| C3-C2-C5 | 109.6 |
| C4-C2-C5 | 112.3 |
| C2-C5-C6 | 113.5 |
| C2-C5-C10 | 113.6 |
| C6-C5-C10 | 110.0 |
| C5-C6-C7 | 113.1 |
| C6-C7-C8 | 108.7 |
| C7-C8-C9 | 110.9 |
| C7-C8-C19 | 119.9 |
| C9-C8-C19 | 101.9 |

**CC(C)(C)[C@H]1CC[C@@H]2[C@H](C1)C[C@H](C(=O)COCN)[C@]2(O)S**

| bond | length (Å) |
| --- | --- |
| C1-C2 | 1.530 |
| C2-C3 | 1.529 |
| C2-C4 | 1.530 |
| C2-C5 | 1.550 |
| C5-C6 | 1.549 |
| C6-C7 | 1.527 |
| C7-C8 | 1.523 |
| C8-C9 | 1.553 |
| C9-C10 | 1.522 |
| C9-C11 | 1.543 |
| C11-C12 | 1.528 |
| C12-C13 | 1.509 |
| C13=O14 | 1.217 |
| C13-C15 | 1.515 |
| C15-O16 | 1.391 |
| O16-C17 | 1.441 |
| C17-N18 | 1.422 |
| C12-C19 | 1.540 |
| C19-O20 | 1.397 |
| C19-S21 | 1.847 |
| C10-C5 | 1.536 |
| C19-C8 | 1.534 |

| angle | value (degrees) |
| --- | --- |
| C1-C2-C3 | 109.0 |
| C1-C2-C4 | 107.7 |
| C1-C2-C5 | 109.3 |
| C3-C2-C4 | 108.8 |
| C3-C2-C5 | 112.1 |
| C4-C2-C5 | 109.9 |
| C2-C5-C6 | 113.3 |
| C2-C5-C10 | 112.8 |
| C6-C5-C10 | 110.4 |
| C5-C6-C7 | 112.4 |
| C6-C7-C8 | 108.6 |
| C7-C8-C9 | 112.2 |
| C7-C8-C19 | 118.1 |
| C9-C8-C19 | 106.1 |

**CC(C)(C)[C@H]1CC[C@H]2[C@H](CS[C@@H]3CCN[C@H]23)C1**

| bond | length (Å) |
| --- | --- |
| C1-C2 | 1.529 |
| C2-C3 | 1.531 |
| C2-C4 | 1.531 |
| C2-C5 | 1.551 |
| C5-C6 | 1.531 |
| C6-C7 | 1.526 |
| C7-C8 | 1.526 |
| C8-C9 | 1.531 |
| C9-C10 | 1.525 |
| C10-S11 | 1.804 |
| S11-C12 | 1.812 |
| C12-C13 | 1.528 |
| C13-C14 | 1.533 |
| C14-N15 | 1.476 |
| N15-C16 | 1.468 |
| C9-C17 | 1.533 |
| C17-C5 | 1.533 |
| C16-C8 | 1.526 |
| C16-C12 | 1.529 |

| angle | value (degrees) |
| --- | --- |
| C1-C2-C3 | 108.7 |
| C1-C2-C4 | 108.7 |
| C1-C2-C5 | 112.5 |
| C3-C2-C4 | 107.6 |
| C3-C2-C5 | 109.6 |
| C4-C2-C5 | 109.6 |
| C2-C5-C6 | 114.0 |
| C2-C5-C17 | 113.6 |
| C6-C5-C17 | 108.7 |
| C5-C6-C7 | 111.7 |
| C6-C7-C8 | 111.6 |
| C7-C8-C9 | 111.1 |
| C7-C8-C16 | 111.8 |
| C9-C8-C16 | 113.8 |

**CC(C)(C)[C@H]1CC[C@H]2[C@@H](CS[C@@H]3CCN[C@H]23)C1**

| bond | length (Å) |
| --- | --- |
| C1-C2 | 1.529 |
| C2-C3 | 1.531 |
| C2-C4 | 1.531 |
| C2-C5 | 1.550 |
| C5-C6 | 1.529 |
| C6-C7 | 1.524 |
| C7-C8 | 1.526 |
| C8-C9 | 1.531 |
| C9-C10 | 1.521 |
| C10-S11 | 1.802 |
| S11-C12 | 1.799 |
| C12-C13 | 1.535 |
| C13-C14 | 1.541 |
| C14-N15 | 1.474 |
| N15-C16 | 1.464 |
| C9-C17 | 1.530 |
| C17-C5 | 1.529 |
| C16-C8 | 1.538 |
| C16-C12 | 1.529 |

| angle | value (degrees) |
| --- | --- |
| C1-C2-C3 | 108.7 |
| C1-C2-C4 | 108.7 |
| C1-C2-C5 | 112.3 |
| C3-C2-C4 | 107.6 |
| C3-C2-C5 | 109.7 |
| C4-C2-C5 | 109.8 |
| C2-C5-C6 | 114.1 |
| C2-C5-C17 | 113.8 |
| C6-C5-C17 | 108.6 |
| C5-C6-C7 | 111.3 |
| C6-C7-C8 | 112.6 |
| C7-C8-C9 | 109.6 |
| C7-C8-C16 | 110.0 |
| C9-C8-C16 | 113.6 |